Computed reaction energies (gas phase, 298.15 K, ±2 kJ/mol):

reaction: reaction enthalpy (kJ/mol) | ΔG (kJ/mol)
NCOCS + chlorine, ClCl = NC(Cl)OCS + hydrogen chloride, Cl: -145 | -141
NCOCS + chlorine, ClCl = NCOC(S)Cl + hydrogen chloride, Cl: -123 | -120
O=C(O)COCBr + methane, C = acetic acid, CC(=O)O + COCBr: 6 | -6
O=C(O)COCBr = COCBr + carbon dioxide, O=C=O: -32 | -78
O=C(O)COCBr + methane, C = CCOCBr + formic acid, O=CO: 23 | 13
O=C(O)COCBr + methylamine, CN = CNC(=O)COCBr + water, O: -37 | -35
O=C(O)COCC(=O)O + methanol, CO = COC(=O)COCC(=O)O + water, O: -21 | -18
O=C(O)COCC(=O)O + methane, C = acetic acid, CC(=O)O + COCC(=O)O: 9 | -6
O=C(O)COCC(=O)O + chlorine, ClCl = O=C(O)COC(Cl)C(=O)O + hydrogen chloride, Cl: -115 | -114
O=C(O)COCC(=O)O + methylamine, CN = CNC(=O)COCC(=O)O + water, O: -36 | -38
O=C(O)COCC1CC1 + hydrogen, [H][H] = CC(C)COCC(=O)O: -159 | -126
O=C(O)COCC1CC1 + methane, C = methylcyclopropane, CC1CC1 + COCC(=O)O: 25 | 15
O=C(O)COCC1CC1 = methoxymethylcyclopropane, COCC1CC1 + carbon dioxide, O=C=O: -29 | -74
O=C(O)COCC1CC1 + chlorine, ClCl = O=C(O)COCC1CC1Cl + hydrogen chloride, Cl: -116 | -110
O=C(O)COCCO = COCCO + carbon dioxide, O=C=O: -31 | -76
O=C(O)COCCO + methanol, CO = COC(=O)COCCO + water, O: -24 | -15
O=C(O)COCCO + methylamine, CN = CNC(=O)COCCO + water, O: -39 | -35
O=C(O)COCCO + methane, C = acetic acid, CC(=O)O + COCCO: 7 | -4
O=C(O)COCCl + methanol, CO = COC(=O)COCCl + water, O: -22 | -17
O=C(O)COCCl + water, O = O=C(O)COCO + hydrogen chloride, Cl: 3 | 7
O=C(O)COCCl + methane, C = acetic acid, CC(=O)O + COCCl: 6 | -5
O=C(O)COCCl + methylamine, CN = CNC(=O)COCCl + water, O: -37 | -35